Effects of one substituent (calculated, isolated molecules, 298.15 K, machine-learned potential, ±2 kJ/mol):

Bond dissociation enthalpy

| substituent | molecule | product | bond dissociation enthalpy (kJ/mol) |
| --- | --- | --- | --- |
| tert-butyl | CC(CF)CC(C)(C)C | [CH3] + CC(C)(C)C[CH]CF | 363.9 |
| hydroxymethyl | CC(CF)CCO | [CH3] + OCC[CH]CF | 366.5 |
| ethyl | CCCC(C)CF | CCC[CH]CF + [CH3] | 372.0 |
| mercapto | CC(CF)CS | [CH3] + FC[CH]CS | 372.1 |
| carbamoyl | CC(CF)CC(N)=O | [CH3] + NC(=O)C[CH]CF | 372.2 |
| H | CC(C)CF | [CH3] + C[CH]CF | 372.4 |
| formyl | CC(CF)CC=O | [CH3] + O=CC[CH]CF | 375.9 |
| phenyl | CC(CF)Cc1ccccc1 | [CH3] + FC[CH]Cc1ccccc1 | 377.0 |
| acetamido | CC(=O)NCC(C)CF | CC(=O)NC[CH]CF + [CH3] | 379.0 |
| ethynyl | C#CCC(C)CF | C#CC[CH]CF + [CH3] | 382.0 |
| acetoxy | CC(=O)OCC(C)CF | CC(=O)OC[CH]CF + [CH3] | 382.7 |
| cyano | CC(CF)CC#N | [CH3] + N#CC[CH]CF | 385.5 |

| substituent | molecule | product | bond dissociation enthalpy (kJ/mol) |
| --- | --- | --- | --- |
| acetyl | CC(=O)c1cccnc1C(C)C | CC(=O)c1cc[c]nc1C(C)C + [H] | 445.8 |
| methoxycarbonyl | COC(=O)c1cccnc1C(C)C | COC(=O)c1cc[c]nc1C(C)C + [H] | 446.1 |
| hydroxymethyl | CC(C)c1ncccc1CO | CC(C)c1n[c]ccc1CO + [H] | 446.4 |
| methylthio | CSc1cccnc1C(C)C | CSc1cc[c]nc1C(C)C + [H] | 447.2 |
| cyclopropyl | CC(C)c1ncccc1C1CC1 | CC(C)c1n[c]ccc1C1CC1 + [H] | 447.3 |
| methylsulfonyl | CC(C)c1ncccc1S(C)(=O)=O | CC(C)c1n[c]ccc1S(C)(=O)=O + [H] | 447.9 |
| ethynyl | C#Cc1cccnc1C(C)C | C#Cc1cc[c]nc1C(C)C + [H] | 448.0 |
| cyano | CC(C)c1ncccc1C#N | CC(C)c1n[c]ccc1C#N + [H] | 448.5 |
| bromo | CC(C)c1ncccc1Br | CC(C)c1n[c]ccc1Br + [H] | 449.2 |
| nitro | CC(C)c1ncccc1[N+](=O)[O-] | CC(C)c1n[c]ccc1[N+](=O)[O-] + [H] | 449.4 |
| chloro | CC(C)c1ncccc1Cl | CC(C)c1n[c]ccc1Cl + [H] | 449.7 |
| mercapto | CC(C)c1ncccc1S | CC(C)c1n[c]ccc1S + [H] | 449.8 |

Deprotonation enthalpy

| substituent | molecule | product | deprotonation enthalpy (kJ/mol) |
| --- | --- | --- | --- |
| formyl | CNC(=O)C(N)C=O | CNC(=O)[C-](N)C=O | 1428.4 |
| methoxycarbonyl | CNC(=O)C(N)C(=O)OC | CNC(=O)[C-](N)C(=O)OC | 1455.7 |
| 4-(trifluoromethyl)phenyl | CNC(=O)C(N)c1ccc(C(F)(F)F)cc1 | CNC(=O)[C-](N)c1ccc(C(F)(F)F)cc1 | 1467.5 |
| 4-fluorophenyl | CNC(=O)C(N)c1ccc(F)cc1 | CNC(=O)[C-](N)c1ccc(F)cc1 | 1506.6 |
| difluoromethyl | CNC(=O)C(N)C(F)F | CNC(=O)[C-](N)C(F)F | 1511.6 |
| trimethylsilyl | CNC(=O)C(N)[Si](C)(C)C | CNC(=O)[C-](N)[Si](C)(C)C | 1534.9 |
| 2-oxopropyl | CNC(=O)C(N)CC(C)=O | CNC(=O)[C-](N)CC(C)=O | 1549.3 |
| phenoxy | CNC(=O)C(N)Oc1ccccc1 | CNC(=O)[C-](N)Oc1ccccc1 | 1556.6 |
| tert-butyl | CNC(=O)C(N)C(C)(C)C | CNC(=O)[C-](N)C(C)(C)C | 1581.5 |
| isopropyl | CNC(=O)C(N)C(C)C | CNC(=O)[C-](N)C(C)C | 1583.0 |
| ethyl | CCC(N)C(=O)NC | CC[C-](N)C(=O)NC | 1584.1 |
| amino | CNC(=O)C(N)N | CNC(=O)[C-](N)N | 1590.8 |